# Conformers of CC(=O)OCCC1CCC1 (calculated, isolated molecules, atoms numbered as in the SMILES, hydrogens last, ±0.4 kJ/mol)

conformer: shape | ΔE (kJ/mol)
1: C1-C2-O4-C5 180°; C2-O4-C5-C6 -178°; O4-C5-C6-C7 64°; C5-C6-C7-C8 66° | 0.00
2: C1-C2-O4-C5 -178°; C2-O4-C5-C6 103°; O4-C5-C6-C7 -69°; C5-C6-C7-C8 -68° | 0.34
3: C1-C2-O4-C5 179°; C2-O4-C5-C6 -82°; O4-C5-C6-C7 -179°; C5-C6-C7-C8 -173° | 0.62
4: C1-C2-O4-C5 179°; C2-O4-C5-C6 -83°; O4-C5-C6-C7 -177°; C5-C6-C7-C8 172° | 1.00
5: C1-C2-O4-C5 179°; C2-O4-C5-C6 -180°; O4-C5-C6-C7 -180°; C5-C6-C7-C8 175° | 1.21